## Calculated reaction thermochemistry (gas phase, 298.15 K, ±0.7 kcal/mol)

reaction	type	ΔH (kcal/mol)
COCCC(=O)C=C(O)C(C)Cl = C=CC(O)=CC(=O)CCOC + Cl	reverse of the addition of hydrogen chloride to the C=C bond	12.4
C=CC(O)=CC(CCOC)=NC + O = C=CC(O)=CC(=O)CCOC + CN	reverse of the imine formation with methylamine	1.0